## Effects of one substituent (calculated, gas phase, 298.15 K, machine-learned potential, ±2 kJ/mol)

### Bond dissociation enthalpy

substituent	molecule	product	bond dissociation enthalpy (kJ/mol)
cyclobutyl	CC(CC1CCC1)OC(=O)CB(O)O	C[CH]OC(=O)CB(O)O + [CH2]C1CCC1	372.1
ethynyl	C#CCC(C)OC(=O)CB(O)O	C#C[CH2] + C[CH]OC(=O)CB(O)O	327.1
dimethylamino	CC(CN(C)C)OC(=O)CB(O)O	C[CH]OC(=O)CB(O)O + [CH2]N(C)C	340.2
acetamido	CC(=O)NCC(C)OC(=O)CB(O)O	[CH2]NC(C)=O + C[CH]OC(=O)CB(O)O	351.1
H	CC(C)OC(=O)CB(O)O	[CH3] + C[CH]OC(=O)CB(O)O	376.7

substituent	molecule	product	bond dissociation enthalpy (kJ/mol)
aminomethyl	CN(C)CC(=O)CCN	[CH2]N(C)C + NCC[C]=O	311.6
methoxycarbonyl	COC(=O)CC(=O)CN(C)C	COC(=O)C[C]=O + [CH2]N(C)C	325.1
methoxy	COCC(=O)CN(C)C	COC[C]=O + [CH2]N(C)C	309.4
acetamido	CC(=O)NCC(=O)CN(C)C	CC(=O)NC[C]=O + [CH2]N(C)C	324.9
fluoro	CN(C)CC(=O)CF	[CH2]N(C)C + O=[C]CF	314.1

### Proton affinity

substituent	molecule	product	proton affinity (kJ/mol)
amino	C#Cc1ccnc(N)n1	C#Cc1ccnc(N)[nH+]1	919.8
2-furyl	C#Cc1ccnc(-c2ccco2)n1	C#Cc1ccnc(-c2ccco2)[nH+]1	939.0
4-cyanophenyl	C#Cc1ccnc(-c2ccc(C#N)cc2)n1	C#Cc1ccnc(-c2ccc(C#N)cc2)[nH+]1	891.5
fluoro	C#Cc1ccnc(F)n1	C#Cc1ccnc(F)[nH+]1	857.9
chloro	C#Cc1ccnc(Cl)n1	C#Cc1ccnc(Cl)[nH+]1	876.7